Conformers (calculated, gas phase, atoms numbered as in the SMILES, hydrogens last, ±0.4 kJ/mol):

**NC[C@@H]1C[N@]1OC(F)(F)F**

conformer	shape	relative energy (kJ/mol)
1	H11-N1-C2-C3 175°; N1-C2-C3-C4 154°; C4-N5-O6-C7 166°; N5-O6-C7-F8 61°	0.00
2	H11-N1-C2-C3 60°; N1-C2-C3-C4 4°; C4-N5-O6-C7 162°; N5-O6-C7-F8 60°	5.44
3	H11-N1-C2-C3 71°; N1-C2-C3-C4 -98°; C4-N5-O6-C7 142°; N5-O6-C7-F8 -61°	7.08
4	H11-N1-C2-C3 68°; N1-C2-C3-C4 151°; C4-N5-O6-C7 160°; N5-O6-C7-F8 -64°	10.17

**O=C[C@@H]1O[C@H]1CO**

conformer	shape	relative energy (kJ/mol)
1	O1-C2-C3-O4 -156°; O4-C5-C6-O7 40°; C5-C6-O7-H13 -54°	0.00
2	O1-C2-C3-O4 -154°; O4-C5-C6-O7 -77°; C5-C6-O7-H13 63°	3.23
3	O1-C2-C3-O4 -155°; O4-C5-C6-O7 163°; C5-C6-O7-H13 -67°	8.09
4	O1-C2-C3-O4 -154°; O4-C5-C6-O7 -88°; C5-C6-O7-H13 179°	10.16
5	O1-C2-C3-O4 -152°; O4-C5-C6-O7 162°; C5-C6-O7-H13 171°	10.19

**COc1ccc(CO)cn1**

conformer	shape	relative energy (kJ/mol)
1	C1-O2-C3-C4 -180°; C5-C6-C7-O8 -56°; C6-C7-O8-H18 -55°	0.00
2	C1-O2-C3-C4 179°; C5-C6-C7-O8 -127°; C6-C7-O8-H18 53°	3.89
3	C1-O2-C3-C4 180°; C5-C6-C7-O8 -54°; C6-C7-O8-H18 174°	4.59
4	C1-O2-C3-C4 180°; C5-C6-C7-O8 170°; C6-C7-O8-H18 175°	7.28

**C=C[C@@H](O/C=C/F)OC(F)(F)F**

conformer	shape	relative energy (kJ/mol)
1	C1-C2-C3-O4 -131°; C2-C3-O4-C5 61°; C3-O4-C5-C6 144°; C2-C3-O8-C9 153°; C3-O8-C9-F10 -61°	0.00
2	C1-C2-C3-O4 128°; C2-C3-O4-C5 -173°; C3-O4-C5-C6 138°; C2-C3-O8-C9 107°; C3-O8-C9-F10 63°	1.12
3	C1-C2-C3-O4 111°; C2-C3-O4-C5 57°; C3-O4-C5-C6 -136°; C2-C3-O8-C9 149°; C3-O8-C9-F10 -63°	2.48
4	C1-C2-C3-O4 7°; C2-C3-O4-C5 -171°; C3-O4-C5-C6 135°; C2-C3-O8-C9 107°; C3-O8-C9-F10 63°	2.54
5	C1-C2-C3-O4 123°; C2-C3-O4-C5 -165°; C3-O4-C5-C6 -10°; C2-C3-O8-C9 88°; C3-O8-C9-F10 177°	4.19

**C=C[C@@H](O/C=C\F)OC(F)(F)F**

conformer	shape	relative energy (kJ/mol)
1	C1-C2-C3-O4 -133°; C2-C3-O4-C5 58°; C3-O4-C5-C6 -178°; C2-C3-O8-C9 150°; C3-O8-C9-F10 180°	0.00
2	C1-C2-C3-O4 128°; C2-C3-O4-C5 -173°; C3-O4-C5-C6 161°; C2-C3-O8-C9 105°; C3-O8-C9-F10 63°	1.67
3	C1-C2-C3-O4 9°; C2-C3-O4-C5 -169°; C3-O4-C5-C6 161°; C2-C3-O8-C9 106°; C3-O8-C9-F10 63°	1.87
4	C1-C2-C3-O4 110°; C2-C3-O4-C5 60°; C3-O4-C5-C6 -150°; C2-C3-O8-C9 149°; C3-O8-C9-F10 57°	3.77
5	C1-C2-C3-O4 9°; C2-C3-O4-C5 -133°; C3-O4-C5-C6 156°; C2-C3-O8-C9 147°; C3-O8-C9-F10 -63°	5.10

**Fc1ccc([C@@H]2C[C@H]2c2ccccc2)cc1**

conformer	shape	relative energy (kJ/mol)
1	C4-C5-C6-C7 28°; C7-C8-C9-C10 142°	0.00
2	C4-C5-C6-C7 125°; C7-C8-C9-C10 126°	3.30